Computed enthalpies of homolysis of C#CCC(C)N=O (isolated molecules, 298.15 K, some bonds left out, from a machine-learned potential, ±1.8 kJ/mol)

bond: radicals formed | enthalpy of homolysis (kJ/mol)
- C-N: C#CC[CH]C + [N]=O | 169
- C-C: C#C[CH2] + C[CH]N=O | 200
- C-C: C#CC[CH]N=O + methyl radical, [CH3] | 255
- C-H: C#CC[C](C)N=O + hydrogen atom, [H] | 287
- C-H: C#C[CH]C(C)N=O + hydrogen atom, [H] | 370
- C-H: C#CCC([CH2])N=O + hydrogen atom, [H] | 420
- C-H: [C]#CCC(C)N=O + hydrogen atom, [H] | 559